## Enthalpies of isomers of C10H12O2S (calculated, isolated molecules, 298.15 K, from a machine-learned potential, ±2 kJ/mol)

isomer: ΔH relative to the lowest isomer listed (kJ/mol)
CSc1cccc(CCC(=O)O)c1: 0.0
C#CC[C@H](O)[C@H](O)Cc1cccs1: 252.5
C=C[C@H](OC/C=C/S)c1ccco1: 304.6